# Bonds broken and formed (computed, isolated molecules, 298.15 K, bond dissociation enthalpies in kcal/mol, machine-learned potential, ±0.5 kcal/mol)

CCc1nc[nH]n1 + hydrogen peroxide (OO) → OCCc1nc[nH]n1 + water (O)
Broken: C-H in CCc1nc[nH]n1 102.1, O-O in hydrogen peroxide (OO) 50.1
Formed: C-O in OCCc1nc[nH]n1 97.4, H-O in water (O) 118.6
ΔH = 152.2 - 216.0 = -63.8 kcal/mol